Reaction energies (calculated, gas phase, 298.15 K, ±3 kJ/mol):

| reaction | ΔH (kJ/mol) | Gibbs energy of reaction (kJ/mol) |
| --- | --- | --- |
| CS(=O)(=O)c1nc(F)c[nH]1 + nitric acid (O[N+](=O)[O-]) = CS(=O)(=O)c1nc(F)c([N+](=O)[O-])[nH]1 + water (O) | -100.4 | -93.9 |
| CS(=O)(=O)c1nc(F)c[nH]1 + chlorine (ClCl) = O=S(=O)(CCl)c1nc(F)c[nH]1 + hydrogen chloride (Cl) | -103.4 | -100.1 |
| CS(=O)(=O)c1nc(F)c[nH]1 + chlorine (ClCl) = CS(=O)(=O)c1nc(F)c(Cl)[nH]1 + hydrogen chloride (Cl) | -98.3 | -96.6 |